Calculated conformers of C[C@@H]1COC(=O)[C@H]1Cc1ccccc1 (gas phase, atoms numbered as in the SMILES, hydrogens last, from a machine-learned potential, ±0.4 kJ/mol):

conformer: shape | energy above the lowest (kJ/mol)
1: C5-C7-C8-C9 71°; C7-C8-C9-C10 98° | 0.0
2: C5-C7-C8-C9 -177°; C7-C8-C9-C10 70° | 1.7
3: C5-C7-C8-C9 64°; C7-C8-C9-C10 -79° | 2.3
4: C5-C7-C8-C9 -177°; C7-C8-C9-C10 -109° | 6.3
5: C5-C7-C8-C9 -91°; C7-C8-C9-C10 -95° | 8.5